## Computed bonds broken and formed (isolated molecules, 298.15 K, bond dissociation enthalpies in kJ/mol, ±1.9 kJ/mol)

COC(C)C#N + hydrogen chloride (Cl) → COC(C)Cl + hydrogen cyanide (C#N); broken C-C in COC(C)C#N 476.6, Cl-H in hydrogen chloride (Cl) 431.1; formed C-Cl in COC(C)Cl 354.7, C-H in hydrogen cyanide (C#N) 528.3; ΔH 907.7 - 883.0 = 24.7 kJ/mol

Fc1cc(S)n[nH]1 + chloromethane (CCl) → methanethiol (CS) + Fc1cc(Cl)n[nH]1; broken S-C in Fc1cc(S)n[nH]1 383.6, C-Cl in chloromethane (CCl) 349.7; formed S-C in methanethiol (CS) 311.1, C-Cl in Fc1cc(Cl)n[nH]1 414.5; ΔH 733.3 - 725.6 = 7.7 kJ/mol